## Vibrations, calculated (gas phase, harmonic)

### C#Cc1cc(F)oc1CC, C8H7FO

Vibrational wavenumbers, cm⁻¹: 49, 120, 126, 144, 202, 276, 306, 366, 415, 482, 520, 582, 607, 625, 652, 674, 698, 769, 790, 801, 983, 1005, 1061, 1093, 1138, 1159, 1248, 1304, 1339, 1370, 1414, 1431, 1484, 1507, 1515, 1645, 1687, 2174, 3045, 3048, 3100, 3129, 3132, 3293, 3461
Zero-point energy: 80.0 kcal/mol
Entropy at 298.15 K (vibrations below 60 cm^-1 counted as 60): 401.1 J/(mol K)
Rotational constants (GHz): 1.657, 1.153, 0.710

### COc1ccc(CC(=O)OC(=O)C[C@@H]2CO2)cc1, C13H14O5

Vibrational wavenumbers, cm⁻¹: 7, 18, 38, 58, 72, 79, 87, 103, 164, 181, 210, 237, 251, 269, 335, 351, 364, 368, 423, 452, 470, 523, 532, 556, 568, 647, 699, 715, 741, 772, 798, 820, 827, 839, 878, 887, 934, 940, 953, 959, 975, 978, 1033, 1084, 1094, 1112, 1127, 1130, 1165, 1174, 1183, 1192, 1197, 1208, 1215, 1246, 1278, 1290, 1291, 1324, 1336, 1352, 1380, 1449, 1457, 1457, 1468, 1480, 1506, 1518, 1533, 1560, 1633, 1668, 1827, 1848, 3021, 3059, 3087, 3088, 3108, 3118, 3137, 3152, 3158, 3175, 3176, 3207, 3216, 3219
Zero-point energy: 158.4 kcal/mol
Entropy at 298.15 K (vibrations below 60 cm^-1 counted as 60): 562.7 J/(mol K)
Rotational constants (GHz): 0.935, 0.195, 0.173

### O=CC[C@@H](C[C@@H]1CO1)C(F)(F)F, C7H9F3O2

Vibrational wavenumbers, cm⁻¹: 62, 72, 84, 113, 135, 148, 185, 218, 260, 297, 343, 410, 443, 486, 563, 580, 636, 722, 734, 791, 863, 886, 907, 945, 966, 997, 1069, 1097, 1127, 1139, 1162, 1168, 1179, 1218, 1234, 1282, 1292, 1306, 1330, 1334, 1396, 1419, 1423, 1458, 1468, 1486, 1536, 1782, 2964, 3042, 3049, 3076, 3101, 3105, 3114, 3152, 3211
Zero-point energy: 99.4 kcal/mol
Entropy at 298.15 K (vibrations below 60 cm^-1 counted as 60): 452.5 J/(mol K)
Rotational constants (GHz): 1.380, 0.646, 0.518

### COc1nc2nonc2c(Br)c1/C=N\O/C=N\O, C8H6BrN5O4

Vibrational wavenumbers, cm⁻¹: 20, 33, 52, 59, 96, 117, 131, 152, 173, 186, 207, 219, 229, 285, 338, 363, 400, 408, 415, 485, 511, 546, 563, 576, 620, 657, 708, 738, 757, 786, 853, 877, 878, 884, 904, 923, 928, 948, 999, 1048, 1070, 1184, 1196, 1204, 1246, 1314, 1327, 1339, 1368, 1394, 1435, 1476, 1495, 1501, 1523, 1550, 1602, 1657, 1682, 1736, 3067, 3154, 3186, 3192, 3245, 3846
Zero-point energy: 97.3 kcal/mol
Entropy at 298.15 K (vibrations below 60 cm^-1 counted as 60): 547.6 J/(mol K)
Rotational constants (GHz): 0.430, 0.262, 0.194

### C=CC[C@@H](CF)C(=O)O, C6H9FO2

Vibrational wavenumbers, cm⁻¹: 43, 57, 72, 126, 188, 208, 271, 373, 398, 442, 498, 584, 638, 663, 774, 826, 894, 946, 948, 968, 1020, 1055, 1101, 1106, 1159, 1193, 1243, 1260, 1303, 1320, 1332, 1364, 1402, 1446, 1462, 1493, 1517, 1696, 1809, 3056, 3066, 3085, 3113, 3139, 3145, 3148, 3239, 3767
Zero-point energy: 91.4 kcal/mol
Entropy at 298.15 K (vibrations below 60 cm^-1 counted as 60): 410.2 J/(mol K)
Rotational constants (GHz): 1.833, 1.311, 0.961